A relaxed molecule, computed positions (Å). Atoms in no particular order

atom  x (Å)   y (Å)   z (Å)
H1    -0.928  -2.562  0.943
H2    2.100   2.804   -0.694
O3    1.808   3.196   0.146
H4    0.655   -1.606  -0.767
C5    0.952   2.328   0.681
H6    -2.276  -1.782  0.121
C7    -1.280  -2.202  -0.024
C8    0.750   1.076   -0.191
H9    0.172   -0.258  1.316
H10   -1.372  -3.059  -0.687
H11   -1.146  0.520   0.513
O12   0.394   2.491   1.728
H13   -0.680  -0.826  -1.573
O14   1.363   1.014   -1.235
C15   -0.186  0.033   0.325
C16   -0.328  -1.163  -0.598

Bonds of each atom but hydrogen, with their lengths:
O3: H2 0.972, C5 1.331
C5: O3 1.331, C8 1.539, O12 1.198
C7: H1 1.090, H6 1.091, H10 1.087, C16 1.522
C8: C5 1.539, O14 1.212, C15 1.493
O12: C5 1.198
O14: C8 1.212
C15: C8 1.493, H9 1.093, H11 1.093, C16 1.517
C16: H4 1.091, C7 1.522, H13 1.090, C15 1.517

Double bonds: C5=O12, C8=O14

SMILES: CCCC(=O)C(=O)O

Atoms in the order of the SMILES: C7, C16, C15, C8, O14, C5, O12, O3